# Conformers of C=CC/C=C/[C@H]1C[C@H]1C(=O)OC, computed (isolated molecules, atoms numbered as in the SMILES, hydrogens last, ±0.1 kcal/mol)

conformer: shape | relative energy (kcal/mol)
1: C1-C2-C3-C4 11°; C2-C3-C4-C5 -115°; C4-C5-C6-C7 150°; C7-C8-C9-O10 19°; C8-C9-O11-C12 -179° | 0.00
2: C1-C2-C3-C4 16°; C2-C3-C4-C5 -117°; C4-C5-C6-C7 -116°; C7-C8-C9-O10 6°; C8-C9-O11-C12 -179° | 1.79
3: C1-C2-C3-C4 -123°; C2-C3-C4-C5 110°; C4-C5-C6-C7 2°; C7-C8-C9-O10 1°; C8-C9-O11-C12 -177° | 1.95
4: C1-C2-C3-C4 -119°; C2-C3-C4-C5 -113°; C4-C5-C6-C7 -125°; C7-C8-C9-O10 7°; C8-C9-O11-C12 -177° | 2.02